Calculated conformers (isolated molecules, atoms numbered as in the SMILES, hydrogens last, from a machine-learned potential, ±0.1 kcal/mol)

O=C(O)[C@@H](S)CCO:

conformer: shape | ΔE (kcal/mol)
1: O1-C2-O3-H9 2°; O1-C2-C4-S5 -102°; C2-C4-S5-H11 -65°; C2-C4-C6-C7 66°; C4-C6-C7-O8 58° | 0.00
2: O1-C2-O3-H9 2°; O1-C2-C4-S5 -82°; C2-C4-S5-H11 63°; C2-C4-C6-C7 178°; C4-C6-C7-O8 82° | 0.54
3: O1-C2-O3-H9 -2°; O1-C2-C4-S5 105°; C2-C4-S5-H11 68°; C2-C4-C6-C7 60°; C4-C6-C7-O8 62° | 0.57
4: O1-C2-O3-H9 -5°; O1-C2-C4-S5 -11°; C2-C4-S5-H11 18°; C2-C4-C6-C7 -62°; C4-C6-C7-O8 68° | 1.22
5: O1-C2-O3-H9 -1°; O1-C2-C4-S5 98°; C2-C4-S5-H11 68°; C2-C4-C6-C7 64°; C4-C6-C7-O8 -60° | 1.26

O=C(O)[C@@H]([SiH3])CF:

1: O1-C2-O3-H8 0°; O1-C2-C4-Si5 -85°; C2-C4-C6-F7 69° | 0.00
2: O1-C2-O3-H8 1°; O1-C2-C4-Si5 -95°; C2-C4-C6-F7 -170° | 0.48
3: O1-C2-O3-H8 0°; O1-C2-C4-Si5 -124°; C2-C4-C6-F7 -83° | 0.65
4: O1-C2-O3-H8 2°; O1-C2-C4-Si5 92°; C2-C4-C6-F7 61° | 0.75
5: O1-C2-O3-H8 0°; O1-C2-C4-Si5 94°; C2-C4-C6-F7 -175° | 1.55

O=C(O)[C@@H]([SiH3])CO:

1: O1-C2-O3-H8 -1°; O1-C2-C4-Si5 -115°; C2-C4-C6-O7 58°; C4-C6-O7-H15 -68°; hydrogen bond O7-H···O1 2.20 Å | 0.00
2: O1-C2-O3-H8 0°; O1-C2-C4-Si5 81°; C2-C4-C6-O7 -77°; C4-C6-O7-H15 66° | 1.42
3: O1-C2-O3-H8 0°; O1-C2-C4-Si5 -86°; C2-C4-C6-O7 70°; C4-C6-O7-H15 -163° | 2.37
4: O1-C2-O3-H8 2°; O1-C2-C4-Si5 107°; C2-C4-C6-O7 54°; C4-C6-O7-H15 61° | 3.21
5: O1-C2-O3-H8 -179°; O1-C2-C4-Si5 15°; C2-C4-C6-O7 64°; C4-C6-O7-H15 -173°; hydrogen bond O3-H···O7 1.80 Å | 3.58

O=C(O)[C@@H]([SiH3])COc1ccccc1:

1: O1-C2-O3-H14 2°; O1-C2-C4-Si5 95°; C2-C4-C6-O7 61°; C4-C6-O7-C8 -179°; C6-O7-C8-C9 -1° | 0.00
2: O1-C2-O3-H14 0°; O1-C2-C4-Si5 -86°; C2-C4-C6-O7 70°; C4-C6-O7-C8 75°; C6-O7-C8-C9 7° | 0.08
3: O1-C2-O3-H14 0°; O1-C2-C4-Si5 93°; C2-C4-C6-O7 -176°; C4-C6-O7-C8 177°; C6-O7-C8-C9 -179° | 0.13
4: O1-C2-O3-H14 -2°; O1-C2-C4-Si5 24°; C2-C4-C6-O7 -71°; C4-C6-O7-C8 179°; C6-O7-C8-C9 2° | 0.38
5: O1-C2-O3-H14 180°; O1-C2-C4-Si5 16°; C2-C4-C6-O7 65°; C4-C6-O7-C8 -180°; C6-O7-C8-C9 0° | 1.49

O=C(O)C[C@@H](CB(O)O)C(=O)O:

1: O1-C2-O3-H13 1°; O1-C2-C4-C5 21°; C2-C4-C5-C6 72°; C4-C5-C6-B7 -163°; C5-C6-B7-O8 -24°; hydrogen bond O8-H···O11 1.85 Å | 0.00
2: O1-C2-O3-H13 -2°; O1-C2-C4-C5 158°; C2-C4-C5-C6 -178°; C4-C5-C6-B7 -68°; C5-C6-B7-O8 169° | 2.40
3: O1-C2-O3-H13 -1°; O1-C2-C4-C5 161°; C2-C4-C5-C6 -176°; C4-C5-C6-B7 -67°; C5-C6-B7-O8 -14° | 5.95
4: O1-C2-O3-H13 2°; O1-C2-C4-C5 -91°; C2-C4-C5-C6 172°; C4-C5-C6-B7 -73°; C5-C6-B7-O8 -113° | 7.88

O=C(O)CC(CC(=O)O)C(=O)O:

1: O1-C2-O3-H13 1°; O1-C2-C4-C5 9°; C2-C4-C5-C6 67°; C4-C5-C6-C7 162°; C5-C6-C7-O8 -27° | 0.00
2: O1-C2-O3-H13 1°; O1-C2-C4-C5 3°; C2-C4-C5-C6 65°; C4-C5-C6-C7 158°; C5-C6-C7-O8 -26° | 0.24
3: O1-C2-O3-H13 0°; O1-C2-C4-C5 0°; C2-C4-C5-C6 -70°; C4-C5-C6-C7 159°; C5-C6-C7-O8 10°; hydrogen bond O12-H···O8 1.81 Å | 0.40
4: O1-C2-O3-H13 1°; O1-C2-C4-C5 -7°; C2-C4-C5-C6 174°; C4-C5-C6-C7 -64°; C5-C6-C7-O8 100° | 0.91
5: O1-C2-O3-H13 2°; O1-C2-C4-C5 -30°; C2-C4-C5-C6 63°; C4-C5-C6-C7 155°; C5-C6-C7-O8 20°; hydrogen bond O12-H···O8 1.77 Å | 1.08